# Bonds broken and formed, computed (gas phase, 298.15 K, bond dissociation enthalpies in kcal/mol, ±0.6 kcal/mol)

C#CCc1ccc(-c2cccs2)cc1 + hydrogen ([H][H]) → thiophene (c1ccsc1) + propargylbenzene (C#CCc1ccccc1); broken C-C in C#CCc1ccc(-c2cccs2)cc1 123.7, H-H in hydrogen ([H][H]) 104.1; formed C-H in thiophene (c1ccsc1) 117.9, C-H in propargylbenzene (C#CCc1ccccc1) 112.9; ΔH 227.8 - 230.8 = -3.0 kcal/mol